# Acidities of Nc1ccc(-c2cnco2)cc1, calculated (gas phase, 298.15 K, ±0.02 eV)

{"ion_formed": "[NH-]c1ccc(-c2cnco2)cc1", "atom": "N", "deprotonation_enthalpy_ev": 15.430}